# Electron affinities of radicals, calculated (gas phase, 298.15 K, from a machine-learned potential, ±0.7 kcal/mol)

radical: anion, electron affinity (kcal/mol)
- CS(=O)(=O)c1cc2ccccc2cc1Sc1cnncc1C[NH]: CS(=O)(=O)c1cc2ccccc2cc1Sc1cnncc1C[NH-], 50.1
- [CH2]S(=O)(=O)c1cc2nccnc2cn1: [CH2-]S(=O)(=O)c1cc2nccnc2cn1, 59.7
- [CH2]S(=O)(=O)c1cc2nnccc2nn1: [CH2-]S(=O)(=O)c1cc2nnccc2nn1, 66.9
- [CH2]S(=O)(=O)c1cc2ccccc2cc1Sc1cnncc1CN: [CH2-]S(=O)(=O)c1cc2ccccc2cc1Sc1cnncc1CN, 66.9